# Calculated enthalpies of isomers of C5H8BF3N6O7S (gas phase, 298.15 K, machine-learned potential, ±0.3 kcal/mol)

isomer: ΔH relative to the lowest isomer listed (kcal/mol)
C[C@@H](OB(O)NS(=O)(=O)c1nnno1)[C@H](NC(F)(F)F)[N+](=O)[O-]: 4.7
C[C@@H](OB(O)NS(=O)(=O)c1nnno1)[C@@H](NC(F)(F)F)[N+](=O)[O-]: 0.0